Conformers (computed, gas phase, atoms numbered as in the SMILES, hydrogens last, ±0.1 kcal/mol)

**C=C[C@@H](C#CC)S/C=C\F**

{"conformer": "1", "shape": "C1-C2-C3-C4 -5°; C2-C3-S7-C8 -65°; C3-S7-C8-C9 177°", "energy_above_the_lowest_kcal_per_mol": 0.00}
{"conformer": "2", "shape": "C1-C2-C3-C4 -5°; C2-C3-S7-C8 -65°; C3-S7-C8-C9 -170°", "energy_above_the_lowest_kcal_per_mol": 0.00}
{"conformer": "3", "shape": "C1-C2-C3-C4 128°; C2-C3-S7-C8 63°; C3-S7-C8-C9 155°", "energy_above_the_lowest_kcal_per_mol": 0.68}
{"conformer": "4", "shape": "C1-C2-C3-C4 -6°; C2-C3-S7-C8 174°; C3-S7-C8-C9 -154°", "energy_above_the_lowest_kcal_per_mol": 0.88}
{"conformer": "5", "shape": "C1-C2-C3-C4 122°; C2-C3-S7-C8 -73°; C3-S7-C8-C9 153°", "energy_above_the_lowest_kcal_per_mol": 1.37}

**C=C[C@@H](C#CC)S/C=C\O**

{"conformer": "1", "shape": "C1-C2-C3-C4 -8°; C2-C3-S7-C8 -65°; C3-S7-C8-C9 -97°; C8-C9-O10-H20 3°", "energy_above_the_lowest_kcal_per_mol": 0.00}
{"conformer": "2", "shape": "C1-C2-C3-C4 -5°; C2-C3-S7-C8 170°; C3-S7-C8-C9 96°; C8-C9-O10-H20 -3°", "energy_above_the_lowest_kcal_per_mol": 0.79}
{"conformer": "3", "shape": "C1-C2-C3-C4 -13°; C2-C3-S7-C8 -67°; C3-S7-C8-C9 104°; C8-C9-O10-H20 -1°", "energy_above_the_lowest_kcal_per_mol": 0.82}
{"conformer": "4", "shape": "C1-C2-C3-C4 124°; C2-C3-S7-C8 -66°; C3-S7-C8-C9 -97°; C8-C9-O10-H20 2°", "energy_above_the_lowest_kcal_per_mol": 1.60}
{"conformer": "5", "shape": "C1-C2-C3-C4 -4°; C2-C3-S7-C8 -65°; C3-S7-C8-C9 179°; C8-C9-O10-H20 0°", "energy_above_the_lowest_kcal_per_mol": 4.99}

**C=C[C@@H](C#CC)S/C=C/OC(F)(F)F**

{"conformer": "1", "shape": "C1-C2-C3-C4 -9°; C2-C3-S7-C8 -65°; C3-S7-C8-C9 -113°; C8-C9-O10-C11 -3°; C9-O10-C11-F12 -179°", "energy_above_the_lowest_kcal_per_mol": 0.00}
{"conformer": "2", "shape": "C1-C2-C3-C4 135°; C2-C3-S7-C8 69°; C3-S7-C8-C9 -108°; C8-C9-O10-C11 -173°; C9-O10-C11-F12 180°", "energy_above_the_lowest_kcal_per_mol": 0.10}
{"conformer": "3", "shape": "C1-C2-C3-C4 136°; C2-C3-S7-C8 70°; C3-S7-C8-C9 -102°; C8-C9-O10-C11 -167°; C9-O10-C11-F12 -180°", "energy_above_the_lowest_kcal_per_mol": 0.11}
{"conformer": "4", "shape": "C1-C2-C3-C4 -5°; C2-C3-S7-C8 175°; C3-S7-C8-C9 -127°; C8-C9-O10-C11 -177°; C9-O10-C11-F12 179°", "energy_above_the_lowest_kcal_per_mol": 0.19}
{"conformer": "5", "shape": "C1-C2-C3-C4 122°; C2-C3-S7-C8 -70°; C3-S7-C8-C9 121°; C8-C9-O10-C11 164°; C9-O10-C11-F12 -179°", "energy_above_the_lowest_kcal_per_mol": 0.49}

**C=C[C@@H](C#CC)S/C=C\S**

{"conformer": "1", "shape": "C1-C2-C3-C4 -8°; C2-C3-S7-C8 -67°; C3-S7-C8-C9 -131°; C8-C9-S10-H20 6°", "energy_above_the_lowest_kcal_per_mol": 0.00}
{"conformer": "2", "shape": "C1-C2-C3-C4 -4°; C2-C3-S7-C8 -66°; C3-S7-C8-C9 148°; C8-C9-S10-H20 -9°", "energy_above_the_lowest_kcal_per_mol": 0.14}
{"conformer": "3", "shape": "C1-C2-C3-C4 -4°; C2-C3-S7-C8 -65°; C3-S7-C8-C9 177°; C8-C9-S10-H20 0°", "energy_above_the_lowest_kcal_per_mol": 0.57}
{"conformer": "4", "shape": "C1-C2-C3-C4 129°; C2-C3-S7-C8 65°; C3-S7-C8-C9 140°; C8-C9-S10-H20 -7°", "energy_above_the_lowest_kcal_per_mol": 0.58}
{"conformer": "5", "shape": "C1-C2-C3-C4 -8°; C2-C3-S7-C8 -65°; C3-S7-C8-C9 -134°; C8-C9-S10-H20 176°", "energy_above_the_lowest_kcal_per_mol": 1.12}